## Bond lengths and angles, calculated (gas phase, atoms numbered as in the SMILES, hydrogens last)

### CN(C[Si](C)(C)C)C(=O)CCc1ccccc1

bond: length (Å)
C1-N2: 1.451
N2-C3: 1.464
C3-Si4: 1.894
Si4-C5: 1.861
Si4-C6: 1.868
Si4-C7: 1.873
N2-C8: 1.357
C8=O9: 1.226
C8-C10: 1.520
C10-C11: 1.527
C11-C12: 1.506
C12:C13: 1.396
C13:C14: 1.390
C14:C15: 1.391
C15:C16: 1.390
C16:C17: 1.391
C17:C12: 1.394
C1-H18: 1.092
C1-H19: 1.088
C1-H20: 1.087
C3-H21: 1.093
C3-H22: 1.090
C5-H23: 1.092
C5-H24: 1.090
C5-H25: 1.092
C6-H26: 1.091
C6-H27: 1.091
C6-H28: 1.091
C7-H29: 1.091
C7-H30: 1.091
C7-H31: 1.091
C10-H32: 1.094
C10-H33: 1.089
C11-H34: 1.088
C11-H35: 1.091
C13-H36: 1.084
C14-H37: 1.081
C15-H38: 1.081
C16-H39: 1.081
C17-H40: 1.081

angle: value (degrees)
C1-N2-C3: 118.2
C1-N2-C8: 123.2
C3-N2-C8: 118.4
N2-C3-Si4: 113.7
C3-Si4-C5: 108.8
C3-Si4-C6: 107.4
C3-Si4-C7: 109.9
C5-Si4-C6: 111.3
C5-Si4-C7: 110.0
C6-Si4-C7: 109.4
N2-C8-O9: 122.0
N2-C8-C10: 117.1
O9-C8-C10: 120.9
C8-C10-C11: 111.3

### CC[C@@H]1CCC(=O)[C@H](C=O)C1

bond: length (Å)
C1-C2: 1.523
C2-C3: 1.527
C3-C4: 1.527
C4-C5: 1.532
C5-C6: 1.507
C6=O7: 1.212
C6-C8: 1.521
C8-C9: 1.510
C9=O10: 1.207
C8-C11: 1.529
C11-C3: 1.527
C1-H12: 1.091
C1-H13: 1.089
C1-H14: 1.089
C2-H15: 1.093
C2-H16: 1.094
C3-H17: 1.098
C4-H18: 1.091
C4-H19: 1.094
C5-H20: 1.088
C5-H21: 1.094
C8-H22: 1.099
C9-H23: 1.101
C11-H24: 1.088
C11-H25: 1.094

angle: value (degrees)
C1-C2-C3: 114.1
C2-C3-C4: 110.5
C2-C3-C11: 112.0
C4-C3-C11: 109.9
C3-C4-C5: 112.2
C4-C5-C6: 110.4
C5-C6-O7: 123.3
C5-C6-C8: 114.4
O7-C6-C8: 122.2
C6-C8-C9: 110.8
C6-C8-C11: 110.6
C9-C8-C11: 113.3
C8-C9-O10: 123.3
C8-C11-C3: 112.0

### c1ccc(C[C@@H]2CC[C@H](C3CC3)C2)cc1

bond: length (Å)
C1:C2: 1.390
C2:C3: 1.391
C3:C4: 1.394
C4-C5: 1.504
C5-C6: 1.527
C6-C7: 1.544
C7-C8: 1.544
C8-C9: 1.536
C9-C10: 1.501
C10-C11: 1.501
C11-C12: 1.506
C9-C13: 1.527
C4:C14: 1.396
C14:C15: 1.390
C15:C1: 1.392
C13-C6: 1.528
C12-C10: 1.502
C1-H16: 1.081
C2-H17: 1.081
C3-H18: 1.083
C5-H19: 1.093
C5-H20: 1.093
C6-H21: 1.095
C7-H22: 1.089
C7-H23: 1.092
C8-H24: 1.089
C8-H25: 1.092
C9-H26: 1.097
C10-H27: 1.084
C11-H28: 1.080
C11-H29: 1.079
C12-H30: 1.081
C12-H31: 1.079
C13-H32: 1.089
C13-H33: 1.097
C14-H34: 1.083
C15-H35: 1.081

angle: value (degrees)
C2-C1-C15: 119.5
C1-C2-C3: 120.1
C2-C3-C4: 120.9
C3-C4-C5: 121.1
C3-C4-C14: 118.4
C5-C4-C14: 120.4
C4-C5-C6: 112.9
C5-C6-C7: 113.2
C5-C6-C13: 114.7
C7-C6-C13: 104.0
C6-C7-C8: 106.1
C7-C8-C9: 105.6
C8-C9-C10: 113.9
C8-C9-C13: 102.7